# Conformers, computed (gas phase, atoms numbered as in the SMILES, hydrogens last, machine-learned potential, ±0.4 kJ/mol)

## COC(=O)[C@H](N)NC(=O)c1ccccc1

conformer	shape	relative energy (kJ/mol)
1	C1-O2-C3-O4 -3°; O2-C3-C5-N6 -79°; C3-C5-N6-H20 -69°; C3-C5-N7-C8 -170°; C5-N7-C8-O9 3°	0.00
2	C1-O2-C3-O4 -1°; O2-C3-C5-N6 -61°; C3-C5-N6-H20 61°; C3-C5-N7-C8 -172°; C5-N7-C8-O9 0°	0.67
3	C1-O2-C3-O4 0°; O2-C3-C5-N6 -65°; C3-C5-N6-H20 54°; C3-C5-N7-C8 -80°; C5-N7-C8-O9 -10°	9.30
4	C1-O2-C3-O4 5°; O2-C3-C5-N6 -108°; C3-C5-N6-H20 -37°; C3-C5-N7-C8 -50°; C5-N7-C8-O9 -1°	9.77
5	C1-O2-C3-O4 5°; O2-C3-C5-N6 164°; C3-C5-N6-H20 51°; C3-C5-N7-C8 52°; C5-N7-C8-O9 2°	9.84

## CC(=O)Oc1cnccc1C(C)(C)C

conformer	shape	relative energy (kJ/mol)
1	C1-C2-O4-C5 179°; C2-O4-C5-C6 -68°; C9-C10-C11-C12 0°	0.00
2	C1-C2-O4-C5 -4°; C2-O4-C5-C6 -74°; C9-C10-C11-C12 1°	14.82
3	C1-C2-O4-C5 -2°; C2-O4-C5-C6 -85°; C9-C10-C11-C12 -61°	24.62